**Proton affinities (computed, gas phase, 298.15 K, machine-learned potential, ±0.5 kcal/mol)**

CC(C)c1cc(C#N)no1

ion formed: atom | proton affinity (kcal/mol)
CC(C)c1cc(C#N)[nH+]o1: N | 196.0
CC(C)c1cc(C#[NH+])no1: N | 185.8

FCc1nc[nH]n1

FCc1n[nH]c[nH+]1: N | 213.2
FCc1nc[nH][nH+]1: N | 203.9